Computed geometry and vibrations (isolated molecules, Å, at the energy minimum)

**C#CCc1ccc(F)s1, C7H5FS**

14
C#CCc1ccc(F)s1
C 3.015 -0.114 1.435
C 2.257 0.283 0.588
C 1.314 0.771 -0.419
C -0.084 0.260 -0.220
C -0.886 -0.346 -1.140
C -2.183 -0.677 -0.642
C -2.301 -0.298 0.652
F -3.364 -0.457 1.435
S -0.889 0.444 1.299
H 3.682 -0.470 2.180
H 1.644 0.459 -1.411
H 1.323 1.862 -0.411
H -0.561 -0.553 -2.148
H -2.966 -1.165 -1.198

Frequencies (harmonic, cm-1): 26, 84, 176, 256, 311, 321, 381, 414, 496, 546, 594, 651, 657, 679, 723, 749, 797, 865, 933, 959, 1042, 1172, 1214, 1238, 1267, 1329, 1381, 1472, 1554, 1621, 2181, 3042, 3089, 3212, 3246, 3464
Zero-point energy: 60.2 kcal/mol
Entropy at 298.15 K (vibrations below 60 cm^-1 counted as 60): 381.8 J/(mol K)
Rotational constants (GHz): 3.303, 0.871, 0.736

**C#C[C@H]1CC[C@@]2(NCc3cccc(C)n3)CNN[C@H]12, C15H20N4**

39
C#C[C@H]1CC[C@@]2(NCc3cccc(C)n3)CNN[C@H]12
C -1.214 0.249 5.363
C -1.186 0.281 4.157
C -1.129 0.298 2.700
C 0.091 1.099 2.122
C 0.724 0.219 1.007
C -0.394 -0.764 0.680
N -1.485 -0.077 -0.031
C -1.436 -0.106 -1.490
C -0.266 0.679 -2.018
C -0.262 2.073 -1.953
C 0.858 2.751 -2.399
C 1.934 2.019 -2.891
C 1.847 0.631 -2.928
C 2.969 -0.218 -3.445
N 0.759 -0.026 -2.498
C -0.184 -2.203 0.227
N -1.383 -2.904 0.762
N -1.939 -2.053 1.850
C -0.887 -1.075 2.084
H -1.245 0.229 6.423
H -2.057 0.714 2.311
H -0.261 2.044 1.716
H 0.809 1.321 2.909
H 1.052 0.812 0.158
H 1.587 -0.328 1.390
H -2.363 -0.480 0.276
H -2.364 0.347 -1.843
H -1.373 -1.113 -1.916
H -1.116 2.594 -1.545
H 0.901 3.831 -2.365
H 2.828 2.514 -3.244
H 2.621 -0.834 -4.272
H 3.317 -0.890 -2.662
H 3.805 0.390 -3.784
H -0.120 -2.350 -0.848
H 0.719 -2.612 0.683
H -2.095 -2.872 0.043
H -2.019 -2.669 2.648
H -0.040 -1.519 2.623

Frequencies (harmonic, cm-1): 17, 32, 49, 69, 74, 106, 127, 161, 179, 200, 209, 225, 260, 324, 337, 365, 400, 424, 435, 457, 479, 521, 542, 549, 555, 575, 640, 641, 644, 678, 725, 727, 758, 766, 773, 810, 834, 879, 907, 913, 925, 928, 946, 958, 988, 1000, 1006, 1006, 1017, 1039, 1042, 1063, 1064, 1092, 1114, 1125, 1134, 1168, 1172, 1184, 1187, 1220, 1239, 1246, 1256, 1261, 1288, 1299, 1306, 1309, 1318, 1334, 1339, 1349, 1388, 1415, 1417, 1436, 1459, 1463, 1486, 1487, 1490, 1497, 1503, 1506, 1522, 1530, 1626, 1642, 2169, 2982, 3006, 3048, 3052, 3056, 3074, 3077, 3091, 3120, 3125, 3131, 3138, 3140, 3184, 3197, 3207, 3464, 3497, 3500, 3524
Zero-point energy: 210.1 kcal/mol
Entropy at 298.15 K (vibrations below 60 cm^-1 counted as 60): 556.0 J/(mol K)
Rotational constants (GHz): 0.728, 0.237, 0.211

**C#C[C@H]1CC[C@@]2(NCc3cccc(C)n3)CNN[C@@H]12, C15H20N4**

39
C#C[C@H]1CC[C@@]2(NCc3cccc(C)n3)CNN[C@@H]12
C 2.104 -5.160 0.313
C 1.202 -4.412 0.028
C 0.107 -3.494 -0.265
C -0.890 -3.330 0.895
C -1.651 -2.065 0.509
C -0.562 -1.129 -0.027
N -1.057 -0.254 -1.091
C -1.890 0.852 -0.659
C -1.151 2.150 -0.373
C -1.809 3.211 0.249
C -1.112 4.388 0.465
C 0.214 4.470 0.053
C 0.796 3.370 -0.564
C 2.222 3.381 -1.025
N 0.117 2.230 -0.773
C 0.210 -0.424 1.105
N 1.601 -0.373 0.666
N 1.823 -1.620 -0.012
C 0.544 -2.051 -0.610
H 2.898 -5.824 0.547
H -0.442 -3.879 -1.127
H -1.526 -4.205 1.016
H -0.343 -3.190 1.828
H -2.206 -1.636 1.345
H -2.356 -2.279 -0.296
H -0.262 0.140 -1.584
H -2.630 1.067 -1.435
H -2.456 0.560 0.228
H -2.840 3.106 0.556
H -1.588 5.229 0.949
H 0.790 5.371 0.209
H 2.805 2.652 -0.460
H 2.276 3.100 -2.075
H 2.675 4.361 -0.895
H -0.164 0.572 1.331
H 0.164 -1.021 2.019
H 1.673 0.348 -0.045
H 2.115 -2.285 0.695
H 0.599 -1.926 -1.692

Frequencies (harmonic, cm-1): 20, 34, 37, 58, 94, 120, 139, 180, 184, 207, 210, 222, 246, 294, 346, 370, 385, 400, 432, 460, 495, 528, 539, 554, 587, 605, 614, 642, 644, 658, 704, 718, 742, 782, 793, 803, 824, 868, 903, 906, 921, 937, 945, 968, 983, 1007, 1008, 1016, 1023, 1038, 1049, 1064, 1067, 1086, 1110, 1122, 1131, 1147, 1172, 1179, 1198, 1224, 1233, 1238, 1261, 1272, 1288, 1302, 1307, 1310, 1314, 1337, 1353, 1363, 1365, 1376, 1416, 1443, 1458, 1485, 1488, 1488, 1490, 1498, 1506, 1510, 1523, 1532, 1626, 1641, 2170, 3019, 3035, 3042, 3043, 3045, 3058, 3064, 3072, 3093, 3114, 3116, 3117, 3139, 3181, 3194, 3207, 3463, 3477, 3502, 3507
Zero-point energy: 209.9 kcal/mol
Entropy at 298.15 K (vibrations below 60 cm^-1 counted as 60): 553.1 J/(mol K)
Rotational constants (GHz): 0.904, 0.216, 0.189

**CNc1cccc(NC(=O)c2cnon2)c1, C10H10N4O2**

26
CNc1cccc(NC(=O)c2cnon2)c1
C -0.933 1.889 -3.005
N 0.435 2.148 -2.613
C 0.922 1.672 -1.410
C 2.125 2.179 -0.900
C 2.646 1.674 0.279
C 1.993 0.662 0.973
C 0.795 0.164 0.466
N 0.173 -0.860 1.208
C -0.986 -1.510 0.950
O -1.740 -1.327 0.011
C -1.316 -2.553 1.962
C -2.451 -3.403 1.983
N -2.373 -4.181 3.022
O -1.206 -3.834 3.658
N -0.569 -2.833 2.993
C 0.248 0.661 -0.715
H -1.077 0.828 -3.204
H -1.137 2.431 -3.925
H -1.659 2.194 -2.245
H 0.783 3.056 -2.862
H 2.646 2.960 -1.437
H 3.574 2.071 0.664
H 2.405 0.267 1.891
H 0.656 -1.158 2.041
H -3.273 -3.454 1.292
H -0.680 0.258 -1.078

Frequencies (harmonic, cm-1): 28, 46, 72, 76, 107, 143, 184, 205, 255, 257, 281, 296, 351, 408, 460, 473, 503, 595, 598, 608, 620, 640, 652, 699, 756, 776, 782, 860, 865, 880, 886, 904, 939, 975, 984, 1008, 1009, 1057, 1091, 1113, 1142, 1154, 1178, 1192, 1220, 1265, 1315, 1326, 1364, 1445, 1460, 1463, 1480, 1499, 1513, 1532, 1552, 1585, 1604, 1649, 1667, 1750, 3006, 3087, 3141, 3175, 3182, 3204, 3268, 3289, 3593, 3632
Zero-point energy: 124.9 kcal/mol
Entropy at 298.15 K (vibrations below 60 cm^-1 counted as 60): 495.4 J/(mol K)
Rotational constants (GHz): 1.293, 0.248, 0.208